# Calculated deprotonation enthalpies of CCC1CC(=O)N([N+](=O)[O-])C1 (isolated molecules, 298.15 K, machine-learned potential, ±2 kJ/mol)

| ion formed | atom | deprotonation enthalpy (kJ/mol) |
| --- | --- | --- |
| CCC1[CH-]C(=O)N([N+](=O)[O-])C1 | C | 1470.3 |